**Computed conformers (gas phase, atoms numbered as in the SMILES, hydrogens last, from a machine-learned potential, ±0.1 kcal/mol)**

CC#CCNC(=O)[C@H](N)CCO

conformer,shape,energy above the lowest (kcal/mol)
1,C3-C4-N5-C6 -99°; C4-N5-C6-O7 -8°; N5-C6-C8-N9 18°; C6-C8-N9-H20 -163°; C6-C8-C10-C11 -66°; hydrogen bond O12-H···O7 1.90 Å,0.00
2,C3-C4-N5-C6 155°; C4-N5-C6-O7 3°; N5-C6-C8-N9 -20°; C6-C8-N9-H20 161°; C6-C8-C10-C11 -92°; hydrogen bond O12-H···O7 1.83 Å,1.06
3,C3-C4-N5-C6 146°; C4-N5-C6-O7 0°; N5-C6-C8-N9 14°; C6-C8-N9-H20 79°; C6-C8-C10-C11 -170°; hydrogen bond N9-H···O12 2.12 Å,1.21
4,C3-C4-N5-C6 -153°; C4-N5-C6-O7 -2°; N5-C6-C8-N9 16°; C6-C8-N9-H20 78°; C6-C8-C10-C11 -168°; hydrogen bond N9-H···O12 2.13 Å,1.26
5,C3-C4-N5-C6 -179°; C4-N5-C6-O7 5°; N5-C6-C8-N9 -147°; C6-C8-N9-H20 72°; C6-C8-C10-C11 64°; hydrogen bond O12-H···O7 2.00 Å,2.08

CC#CCNC(=O)[C@H](N)Cc1ccccc1

conformer,shape,energy above the lowest (kcal/mol)
1,C3-C4-N5-C6 -150°; C4-N5-C6-O7 -3°; N5-C6-C8-N9 18°; C6-C8-N9-H24 -164°; C6-C8-C10-C11 -173°,0.00
2,C3-C4-N5-C6 -171°; C4-N5-C6-O7 3°; N5-C6-C8-N9 -13°; C6-C8-N9-H24 -80°; C6-C8-C10-C11 -171°,0.48
3,C3-C4-N5-C6 -128°; C4-N5-C6-O7 -2°; N5-C6-C8-N9 -15°; C6-C8-N9-H24 -80°; C6-C8-C10-C11 -171°,0.62
4,C3-C4-N5-C6 154°; C4-N5-C6-O7 3°; N5-C6-C8-N9 -16°; C6-C8-N9-H24 -80°; C6-C8-C10-C11 -171°,0.64
5,C3-C4-N5-C6 153°; C4-N5-C6-O7 12°; N5-C6-C8-N9 -143°; C6-C8-N9-H24 -46°; C6-C8-C10-C11 -57°,0.87

CC#CCNC(=O)[C@H](N)F

conformer,shape,energy above the lowest (kcal/mol)
1,C3-C4-N5-C6 156°; C4-N5-C6-O7 3°; N5-C6-C8-N9 142°; C6-C8-N9-H18 141°,0.00
2,C3-C4-N5-C6 -103°; C4-N5-C6-O7 -8°; N5-C6-C8-N9 97°; C6-C8-N9-H18 -60°,0.30
3,C3-C4-N5-C6 -167°; C4-N5-C6-O7 2°; N5-C6-C8-N9 -24°; C6-C8-N9-H18 -67°,0.80
4,C3-C4-N5-C6 151°; C4-N5-C6-O7 3°; N5-C6-C8-N9 -28°; C6-C8-N9-H18 -68°,0.88
5,C3-C4-N5-C6 -103°; C4-N5-C6-O7 -6°; N5-C6-C8-N9 -33°; C6-C8-N9-H18 -66°,1.08

CC#CCNC(=O)C(N)N

conformer,shape,energy above the lowest (kcal/mol)
1,C3-C4-N5-C6 -177°; C4-N5-C6-O7 0°; N5-C6-C8-N9 -146°; C6-C8-N9-H18 -32°; C6-C8-N10-H20 159°; hydrogen bond N9-H···O7 2.20 Å,0.00
2,C3-C4-N5-C6 172°; C4-N5-C6-O7 0°; N5-C6-C8-N9 -147°; C6-C8-N9-H18 -32°; C6-C8-N10-H20 159°; hydrogen bond N9-H···O7 2.19 Å,0.01
3,C3-C4-N5-C6 -170°; C4-N5-C6-O7 2°; N5-C6-C8-N9 -24°; C6-C8-N9-H18 174°; C6-C8-N10-H20 -52°,1.24
4,C3-C4-N5-C6 -177°; C4-N5-C6-O7 1°; N5-C6-C8-N9 -153°; C6-C8-N9-H18 60°; C6-C8-N10-H20 174°,1.25
5,C3-C4-N5-C6 105°; C4-N5-C6-O7 9°; N5-C6-C8-N9 -18°; C6-C8-N9-H18 -75°; C6-C8-N10-H20 -56°,1.50

CC#CCNC(=O)[C@H](N)NC(C)=O

conformer,shape,energy above the lowest (kcal/mol)
1,C3-C4-N5-C6 -122°; C4-N5-C6-O7 -3°; N5-C6-C8-N9 -32°; C6-C8-N9-H21 172°; C6-C8-N10-C11 -167°,0.00
2,C3-C4-N5-C6 -165°; C4-N5-C6-O7 3°; N5-C6-C8-N9 -176°; C6-C8-N9-H21 0°; C6-C8-N10-C11 -84°; hydrogen bond N5-H···O13 1.94 Å; hydrogen bond N9-H···O7 2.09 Å,1.18
3,C3-C4-N5-C6 151°; C4-N5-C6-O7 3°; N5-C6-C8-N9 -179°; C6-C8-N9-H21 123°; C6-C8-N10-C11 -85°; hydrogen bond N5-H···O13 1.94 Å; hydrogen bond N9-H···O7 2.08 Å,1.21
4,C3-C4-N5-C6 -159°; C4-N5-C6-O7 2°; N5-C6-C8-N9 -176°; C6-C8-N9-H21 121°; C6-C8-N10-C11 -84°; hydrogen bond N5-H···O13 1.94 Å; hydrogen bond N9-H···O7 2.09 Å,1.21
5,C3-C4-N5-C6 171°; C4-N5-C6-O7 -4°; N5-C6-C8-N9 -24°; C6-C8-N9-H21 -75°; C6-C8-N10-C11 59°; hydrogen bond N9-H···O13 2.20 Å,2.92

CC#CCNC(=O)[C@H](N)OC

conformer,shape,energy above the lowest (kcal/mol)
1,C3-C4-N5-C6 -167°; C4-N5-C6-O7 1°; N5-C6-C8-N9 138°; C6-C8-N9-H19 65°; C6-C8-O10-C11 -166°,0.00
2,C3-C4-N5-C6 -175°; C4-N5-C6-O7 2°; N5-C6-C8-N9 159°; C6-C8-N9-H19 141°; C6-C8-O10-C11 73°; hydrogen bond N9-H···O7 2.16 Å,0.02
3,C3-C4-N5-C6 142°; C4-N5-C6-O7 3°; N5-C6-C8-N9 158°; C6-C8-N9-H19 19°; C6-C8-O10-C11 72°; hydrogen bond N9-H···O7 2.16 Å,0.03
4,C3-C4-N5-C6 159°; C4-N5-C6-O7 1°; N5-C6-C8-N9 126°; C6-C8-N9-H19 65°; C6-C8-O10-C11 -168°,0.03
5,C3-C4-N5-C6 -178°; C4-N5-C6-O7 1°; N5-C6-C8-N9 -26°; C6-C8-N9-H19 172°; C6-C8-O10-C11 -81°,1.17